**Heats of reaction (computed, isolated molecules, 298.15 K, from a machine-learned potential, ±0.03 eV)**

reaction	reaction enthalpy (eV)
C=COCC(=C)S + Br -> C=C(S)COCCBr	-0.551
C=COCC(=C)S + [H][H] -> C=C(S)COCC	-1.228
C=COCC(=C)S(C)=O + Br -> C=C(COCCBr)S(C)=O	-0.544
C=COCC(=C)S(C)=O + C=CC=C -> C=COCC1(S(C)=O)CC=CCC1	-1.793
C=COCC(=C)[N+](=O)[O-] + ClCl -> C=COC(Cl)C(=C)[N+](=O)[O-] + Cl	-1.196
C=COCC(=C)[N+](=O)[O-] + O -> C=C(COCCO)[N+](=O)[O-]	-0.256
C=COCC(=C)[SiH3] + Cl -> C=COCC([SiH3])CCl	-0.627
C=COCC(=C)[SiH3] + BrBr -> C=COCC([SiH3])(Br)CBr	-1.200
C=COCC(=C)c1ccc(C#N)cc1 + Br -> C=C(COCCBr)c1ccc(C#N)cc1	-0.577
C=COCC(=C)c1ccc(C#N)cc1 + C=CC=C -> C=C(COC1CC=CCC1)c1ccc(C#N)cc1	-1.669
C=COCC(=C)c1ccc(C(F)(F)F)cc1 + O -> C=C(COC(C)O)c1ccc(C(F)(F)F)cc1	-0.733
C=COCC(=C)c1ccc(C(F)(F)F)cc1 + Cl -> C=C(COCCCl)c1ccc(C(F)(F)F)cc1	-0.470